# Computed tautomers (gas phase, 298.15 K, from a machine-learned potential, ±0.04 eV)

tautomer A: tautomer B, ΔH (A to B) (eV), ΔG (A to B) (eV)
- COCCOc1c(CN=C(O)NC2(N)CCC2)[nH]cnc1=N: COCCOc1c(N)ncnc1CNC(=O)NC1(N)CCC1, -1.445, -1.460
- COCCOc1c(CNC(O)=NC2(N)CCC2)[nH]cnc1=N: COCCOc1c(N)ncnc1CNC(=O)NC1(N)CCC1, -1.480, -1.470
- COCCOc1c(CNC(O)=NC2(N)CCC2)nc[nH]c1=N: COCCOc1c(N)ncnc1CNC(=O)NC1(N)CCC1, -1.267, -1.249
- COCCOc1c(CNC(=O)NC2(N)CCC2)[nH]cnc1=N: COCCOc1c(N)ncnc1CNC(=O)NC1(N)CCC1, -0.650, -0.648
- COCC=C1NC=C(Br)C(OC#N)=C1OC(F)(F)F: COCCc1ncc(Br)c(OC#N)c1OC(F)(F)F, -0.829, -0.821
- C=C(O)Nc1csnc1N(COC)CC1CCCC1P(C)C: COCN(CC1CCCC1P(C)C)c1nscc1NC(C)=O, -1.087, -1.122
- COCN(CC1CCCC1P(C)C)c1nscc1N=C(C)O: COCN(CC1CCCC1P(C)C)c1nscc1NC(C)=O, -0.531, -0.544